Computed proton affinities (gas phase, 298.15 K, from a machine-learned potential, ±0.5 kcal/mol):

C#CN1CCC(C(C)=O)CC1

ion formed	atom	proton affinity (kcal/mol)
C#C[NH+]1CCC(C(C)=O)CC1	N	217.4

CN(C)c1cc(CS(C)(=O)=O)nn1C

ion formed	atom	proton affinity (kcal/mol)
CN(C)c1cc(CS(C)(=O)=O)[nH+]n1C	N	228.6
Cn1nc(CS(C)(=O)=O)cc1[NH+](C)C	N	213.6

CC(C)(C)c1cccnc1Br

ion formed	atom	proton affinity (kcal/mol)
CC(C)(C)c1ccc[nH+]c1Br	N	222.6